Conformers, computed (isolated molecules, atoms numbered as in the SMILES, hydrogens last, ±0.1 kcal/mol)

**CN(C)/C=N\CO**

conformer: shape | energy above the lowest (kcal/mol)
1: C1-N2-C4-N5 -3°; C4-N5-C6-O7 80°; N5-C6-O7-H17 48° | 0.00
2: C1-N2-C4-N5 -164°; C4-N5-C6-O7 167°; N5-C6-O7-H17 16° | 0.27
3: C1-N2-C4-N5 1°; C4-N5-C6-O7 -57°; N5-C6-O7-H17 -59° | 1.45
4: C1-N2-C4-N5 169°; C4-N5-C6-O7 -41°; N5-C6-O7-H17 37° | 2.60

**O=C(O)CCCCCc1ccccc1**

1: O1-C2-O3-H15 1°; O1-C2-C4-C5 28°; C2-C4-C5-C6 72°; C4-C5-C6-C7 180°; C5-C6-C7-C8 70° | 0.00
2: O1-C2-O3-H15 0°; O1-C2-C4-C5 -12°; C2-C4-C5-C6 -70°; C4-C5-C6-C7 179°; C5-C6-C7-C8 -179° | 0.26
3: O1-C2-O3-H15 -1°; O1-C2-C4-C5 -22°; C2-C4-C5-C6 -70°; C4-C5-C6-C7 179°; C5-C6-C7-C8 177° | 0.62
4: O1-C2-O3-H15 0°; O1-C2-C4-C5 0°; C2-C4-C5-C6 -180°; C4-C5-C6-C7 -179°; C5-C6-C7-C8 -180° | 0.73
5: O1-C2-O3-H15 1°; O1-C2-C4-C5 13°; C2-C4-C5-C6 71°; C4-C5-C6-C7 177°; C5-C6-C7-C8 65° | 0.97

**CC(=O)CCC(=O)/C=C(/O)CF**

1: C1-C2-C4-C5 -153°; C2-C4-C5-C6 65°; C4-C5-C6-O7 4°; C5-C6-C8-C9 177°; C8-C9-O10-H21 178° | 0.00
2: C1-C2-C4-C5 -156°; C2-C4-C5-C6 67°; C4-C5-C6-O7 5°; C5-C6-C8-C9 179°; C8-C9-O10-H21 179° | 0.02
3: C1-C2-C4-C5 -180°; C2-C4-C5-C6 -180°; C4-C5-C6-O7 -1°; C5-C6-C8-C9 -179°; C8-C9-O10-H21 -180° | 1.28

**CC(=O)CCC(=O)/C=C(\O)CF**

1: C1-C2-C4-C5 156°; C2-C4-C5-C6 -66°; C4-C5-C6-O7 -6°; C5-C6-C8-C9 -180°; C8-C9-O10-H21 0°; hydrogen bond O10-H···O7 1.66 Å | 0.00
2: C1-C2-C4-C5 161°; C2-C4-C5-C6 -67°; C4-C5-C6-O7 -9°; C5-C6-C8-C9 179°; C8-C9-O10-H21 0°; hydrogen bond O10-H···O7 1.66 Å | 0.02
3: C1-C2-C4-C5 -164°; C2-C4-C5-C6 67°; C4-C5-C6-O7 13°; C5-C6-C8-C9 180°; C8-C9-O10-H21 -1°; hydrogen bond O10-H···O7 1.66 Å | 0.05
4: C1-C2-C4-C5 -180°; C2-C4-C5-C6 -179°; C4-C5-C6-O7 0°; C5-C6-C8-C9 -180°; C8-C9-O10-H21 0°; hydrogen bond O10-H···O7 1.66 Å | 1.12